Relaxed molecules: calculated positions (Å); atoms in the order of the SMILES, hydrogens last

COc1ccc(C[C@@](O)(C#N)CN)cc1

Positions:
C1 2.197 3.900 -1.640
O2 2.667 2.611 -1.293
C3 1.836 1.832 -0.554
C4 0.568 2.215 -0.125
C5 -0.198 1.330 0.631
C6 0.272 0.065 0.969
C7 -0.574 -0.898 1.754
C8 -1.594 -1.676 0.918
O9 -2.254 -2.566 1.783
C10 -2.586 -0.741 0.319
N11 -3.359 -0.040 -0.180
C12 -0.949 -2.465 -0.226
N13 -1.969 -3.336 -0.802
C14 1.551 -0.295 0.535
C15 2.328 0.570 -0.214
H16 2.986 4.361 -2.221
H17 2.001 4.500 -0.750
H18 1.289 3.839 -2.242
H19 0.168 3.187 -0.367
H20 -1.182 1.640 0.955
H21 0.052 -1.652 2.235
H22 -1.123 -0.384 2.542
H23 -2.631 -3.243 1.201
H24 -0.171 -3.087 0.216
H25 -0.485 -1.778 -0.936
H26 -2.558 -2.822 -1.445
H27 -1.550 -4.095 -1.318
H28 1.949 -1.268 0.798
H29 3.319 0.294 -0.544

Triple bond: C10#N11
Aromatic bonds: C3:C4, C3:C15, C4:C5, C5:C6, C6:C14, C14:C15

CC(=O)Oc1ccc(-c2cccs2)s1

Positions:
C1 -1.557 4.501 1.540
C2 -0.731 3.268 1.741
O3 0.050 3.072 2.625
O4 -1.007 2.371 0.747
C5 -0.367 1.159 0.695
C6 0.439 0.493 1.570
C7 0.839 -0.764 1.034
C8 0.338 -1.025 -0.213
C9 0.540 -2.192 -1.049
C10 0.361 -2.316 -2.405
C11 0.665 -3.616 -2.886
C12 1.072 -4.459 -1.892
S13 1.070 -3.683 -0.365
S14 -0.655 0.280 -0.762
H15 -1.292 5.231 2.296
H16 -2.612 4.249 1.618
H17 -1.385 4.905 0.546
H18 0.738 0.876 2.527
H19 1.493 -1.449 1.554
H20 0.040 -1.497 -3.031
H21 0.592 -3.909 -3.921
H22 1.368 -5.491 -1.972

Double bond: C2=O3
Aromatic bonds: C5:C6, C5:S14, C6:C7, C7:C8, C8:S14, C9:C10, C9:S13, C10:C11, C11:C12, C12:S13

C/C(=C\Cc1ccccc1)C(=O)O

Positions:
C1 2.364 -1.433 1.163
C2 1.799 -1.310 -0.219
C3 1.148 -0.252 -0.726
C4 0.835 1.031 -0.021
C5 -0.657 1.220 0.136
C6 -1.321 2.269 -0.491
C7 -2.695 2.432 -0.339
C8 -3.419 1.543 0.446
C9 -2.763 0.489 1.076
C10 -1.392 0.328 0.918
C11 2.024 -2.505 -1.070
O12 2.636 -3.479 -0.702
O13 1.490 -2.425 -2.307
H14 2.088 -0.590 1.789
H15 2.011 -2.350 1.630
H16 3.451 -1.500 1.127
H17 0.785 -0.323 -1.744
H18 1.234 1.860 -0.609
H19 1.316 1.071 0.955
H20 -0.761 2.966 -1.101
H21 -3.198 3.253 -0.831
H22 -4.485 1.668 0.568
H23 -3.320 -0.207 1.687
H24 -0.887 -0.500 1.401
H25 1.717 -3.258 -2.737

Double bonds: C2=C3, C11=O12
Aromatic bonds: C5:C6, C5:C10, C6:C7, C7:C8, C8:C9, C9:C10

C2=C3 E: C11 and C4 on opposite sides